Enthalpies of isomers (calculated, isolated molecules, 298.15 K)

C8H10F3NO (±1 kJ/mol)

| isomer | relative enthalpy (kJ/mol) |
| --- | --- |
| C=C[C@H](N/C=C/C(F)(F)F)C(C)=O | 0.0 |
| C=C[C@H](N/C=C\C(F)(F)F)C(C)=O | 13.1 |

C18H24F2N3P (±1.4 kJ/mol)

| isomer | relative enthalpy (kJ/mol) |
| --- | --- |
| CP(C)[C@]12CCC[C@H]1C[C@H]2/C=N/[C@H]1Cc2ncc(C(F)F)nc2C1 | 0.0 |
| CP(C)[C@]12CCC[C@H]1C[C@H]2/C=N/[C@@H]1Cc2ncc(C(F)F)nc2C1 | 0.6 |
| CP(C)[C@]12CCC[C@H]1C[C@@H]2/C=N/[C@H]1Cc2ncc(C(F)F)nc2C1 | 2.4 |
| CP(C)[C@]12CCC[C@H]1C[C@H]2/C=N\[C@@H]1Cc2ncc(C(F)F)nc2C1 | 11.4 |

C9H10FNO (±2 kJ/mol)

| isomer | relative enthalpy (kJ/mol) |
| --- | --- |
| Cc1cccc(C(=O)NCF)c1 | 0.0 |
| N[C@H](C=O)Cc1ccc(F)cc1 | 88.0 |

C4H6F3NS (±0.8 kJ/mol)

| isomer | relative enthalpy (kJ/mol) |
| --- | --- |
| FC(F)(F)C/N=C/CS | 0.0 |
| FC(F)(F)C/N=C\CS | 17.5 |

C13H19N7O3 (±1.4 kJ/mol)

| isomer | relative enthalpy (kJ/mol) |
| --- | --- |
| Cn1nnc([C@H](O)C[C@H]2O[C@@H](Nc3ccncn3)C[C@@H]2CO)n1 | 0.0 |
| Cn1nnc([C@H](O)C[C@H]2O[C@@H](Nc3ccncn3)C[C@H]2CO)n1 | 1.3 |
| Cn1nnc([C@H](O)C[C@@H]2O[C@H](Nc3ccncn3)C[C@@H]2CO)n1 | 5.1 |
| Cn1nnc([C@H](O)C[C@H]2O[C@H](Nc3ccncn3)C[C@H]2CO)n1 | 14.4 |

C11H13N5O6S (±4 kJ/mol)

| isomer | relative enthalpy (kJ/mol) |
| --- | --- |
| O=S(=O)(Nc1ccncc1O)[C@H]1COC[C@@H]1OCc1nnno1 | 0.0 |
| O=C[C@H]1C[C@@](/C=N/O)(NO)C[C@H](Sc2ncc([N+](=O)[O-])cn2)O1 | 319.6 |